**Calculated enthalpies of isomers (isolated molecules, 298.15 K, ±0.5 kcal/mol)**

C14H9F3N2O2:

isomer: ΔH relative to the lowest isomer listed (kcal/mol)
N#Cc1cc(COc2cccc(OC(F)(F)F)c2)ccn1: 0.0
Cc1cccc(C(N)=O)c1C#Cc1coc(C(F)(F)F)n1: 11.5
FC(F)(F)Oc1cccc2ccc(Cc3cnon3)cc12: 23.0

C5H10N2O4:

CC(=O)OCNC(=O)[C@@H](N)O: 0.0
NC(=O)COC(=O)NCCO: 1.4
CC(=O)O[C@@H](N)C(=O)NCO: 3.7
NCCOC(=O)[C@@H](N)C(=O)O: 6.7
COC(=O)COC(=O)NCN: 8.8
COC(=O)COC(=O)C(N)N: 16.2
CC(=O)OC[C@@H](C)N[N+](=O)[O-]: 84.1
CN(C)COC(=O)C[N+](=O)[O-]: 90.2

C6H11NO4:

CC(=O)NCOC(=O)[C@@H](C)O: 0.0
CCOC(=O)[C@@H](O)NC(C)=O: 0.9
CN(C)[C@@H](O)C(=O)OCC=O: 35.6

C10H17NO2:

CC(=O)N[C@@H]1CCCC[C@H]1C(C)=O: 0.0
C=C[C@@H](CN)C[C@@H](C=C)CC(=O)O: 37.2
C=C[C@@H](CCO)C[C@@H](C=C)C(N)=O: 37.6
CN(C)[C@@H]1C(=O)OC[C@H]1C1CCC1: 45.2
C=C[C@@H](C[C@H](C=C)OC)NC(C)=O: 48.5